Computed positions (Å), relaxed molecules. Atoms in the order of the SMILES, hydrogens last

**CC(=O)Nc1cc(C(F)(F)F)[nH]n1**

atom	x (Å)	y (Å)	z (Å)
C1	3.329	-1.544	-0.747
C2	2.137	-0.627	-0.655
O3	2.095	0.446	-1.223
N4	1.101	-1.103	0.102
C5	-0.108	-0.449	0.307
C6	-0.545	0.803	-0.167
C7	-1.810	0.912	0.362
C8	-2.824	1.996	0.248
F9	-3.925	1.674	0.945
F10	-3.196	2.204	-1.015
F11	-2.373	3.156	0.721
N12	-2.053	-0.203	1.078
N13	-1.020	-1.058	1.060
H14	3.283	-2.380	-0.051
H15	3.388	-1.930	-1.762
H16	4.227	-0.963	-0.558
H17	1.189	-1.996	0.552
H18	-0.012	1.494	-0.790
H19	-2.883	-0.432	1.591

Bonds of each atom but hydrogen, with their lengths:
C1: C2 1.507, H14 1.089, H15 1.088, H16 1.086
C2: C1 1.507, O3 1.215, N4 1.369
O3: C2 1.215
N4: C2 1.369, C5 1.390, H17 1.004
C5: N4 1.390, C6 1.408, N13 1.330
C6: C5 1.408, C7 1.375, H18 1.072
C7: C6 1.375, C8 1.489, N12 1.347
C8: C7 1.489, F9 1.342, F10 1.333, F11 1.331
F9: C8 1.342
F10: C8 1.333
F11: C8 1.331
N12: C7 1.347, N13 1.341, H19 1.002
N13: C5 1.330, N12 1.341

Double bond: C2=O3
Aromatic bonds: C5:C6, C5:N13, C6:C7, C7:N12, N12:N13

**C[S@@](=O)C1=CCC[C@@H]1CF**

atom	x (Å)	y (Å)	z (Å)
C1	0.719	-2.332	-1.315
S2	1.784	-0.974	-0.805
O3	2.421	-0.444	-2.032
C4	0.480	0.155	-0.388
C5	0.347	1.318	-1.029
C6	-0.814	2.106	-0.490
C7	-1.120	1.399	0.843
C8	-0.550	-0.028	0.704
C9	-0.006	-0.531	2.019
F10	0.391	-1.859	1.895
H11	1.379	-3.120	-1.669
H12	0.079	-1.979	-2.122
H13	0.143	-2.678	-0.460
H14	0.978	1.619	-1.853
H15	-1.659	2.048	-1.180
H16	-0.582	3.162	-0.357
H17	-0.582	1.911	1.645
H18	-2.177	1.400	1.100
H19	-1.324	-0.727	0.372
H20	0.865	0.046	2.329
H21	-0.769	-0.489	2.796

Bonds of each atom but hydrogen, with their lengths:
C1: S2 1.800, H11 1.087, H12 1.089, H13 1.087
S2: C1 1.800, O3 1.481, C4 1.775
O3: S2 1.481
C4: S2 1.775, C5 1.335, C8 1.512
C5: C4 1.335, C6 1.503, H14 1.081
C6: C5 1.503, C7 1.540, H15 1.092, H16 1.089
C7: C6 1.540, C8 1.543, H17 1.093, H18 1.088
C8: C4 1.512, C7 1.543, C9 1.509, H19 1.094
C9: C8 1.509, F10 1.392, H20 1.090, H21 1.090
F10: C9 1.392

Double bonds: S2=O3, C4=C5

**C=C[C@@H]1C=C(c2ccc(N)cc2)C1**

atom	x (Å)	y (Å)	z (Å)
C1	0.975	-1.171	4.840
C2	0.986	-0.753	3.574
C3	-0.181	-0.829	2.650
C4	0.079	-1.446	1.288
C5	-0.198	-0.318	0.604
C6	-0.227	0.067	-0.797
C7	0.060	-0.849	-1.817
C8	0.032	-0.470	-3.146
C9	-0.283	0.845	-3.505
N10	-0.367	1.211	-4.849
C11	-0.573	1.764	-2.496
C12	-0.544	1.376	-1.163
C13	-0.501	0.483	1.853
H14	0.083	-1.598	5.278
H15	1.852	-1.096	5.467
H16	1.894	-0.332	3.154
H17	-1.048	-1.237	3.172
H18	0.386	-2.443	1.000
H19	0.306	-1.870	-1.559
H20	0.250	-1.194	-3.922
H21	-0.229	2.192	-5.021
H22	0.191	0.648	-5.467
H23	-0.826	2.783	-2.758
H24	-0.769	2.102	-0.393
H25	0.181	1.308	2.062
H26	-1.530	0.831	1.954

Bonds of each atom but hydrogen, with their lengths:
C1: C2 1.333, H14 1.082, H15 1.081
C2: C1 1.333, C3 1.490, H16 1.085
C3: C2 1.490, C4 1.518, C13 1.568, H17 1.091
C4: C3 1.518, C5 1.348, H18 1.082
C5: C4 1.348, C6 1.453, C13 1.514
C6: C5 1.453, C7 1.401, C12 1.396
C7: C6 1.401, C8 1.382, H19 1.081
C8: C7 1.382, C9 1.399, H20 1.083
C9: C8 1.399, N10 1.395, C11 1.395
N10: C9 1.395, H21 1.005, H22 1.005
C11: C9 1.395, C12 1.389, H23 1.082
C12: C6 1.396, C11 1.389, H24 1.082
C13: C3 1.568, C5 1.514, H25 1.091, H26 1.091

Double bonds: C1=C2, C4=C5
Aromatic bonds: C6:C7, C6:C12, C7:C8, C8:C9, C9:C11, C11:C12